Conformers (calculated, gas phase, atoms numbered as in the SMILES, hydrogens last, machine-learned potential, ±0.4 kJ/mol)

C#C/C=C/C(=O)C[Si](C)(C)C

conformer	shape	ΔE (kJ/mol)
1	C3-C4-C5-O6 2°; C4-C5-C7-Si8 -89°; C5-C7-Si8-C9 59°	0.0
2	C3-C4-C5-O6 2°; C4-C5-C7-Si8 -91°; C5-C7-Si8-C9 -66°	0.1
3	C3-C4-C5-O6 -179°; C4-C5-C7-Si8 -95°; C5-C7-Si8-C9 -60°	2.0
4	C3-C4-C5-O6 178°; C4-C5-C7-Si8 96°; C5-C7-Si8-C9 -55°	2.1

C#C/C=C\C(=O)C[Si](C)(C)C

conformer	shape	ΔE (kJ/mol)
1	C3-C4-C5-O6 -175°; C4-C5-C7-Si8 -97°; C5-C7-Si8-C9 42°	0.0
2	C3-C4-C5-O6 180°; C4-C5-C7-Si8 179°; C5-C7-Si8-C9 180°	9.2

Fc1ccc(CCCCc2ccccc2)cc1

conformer	shape	ΔE (kJ/mol)
1	C4-C5-C6-C7 -70°; C5-C6-C7-C8 -62°; C6-C7-C8-C9 180°; C7-C8-C9-C10 -62°; C8-C9-C10-C11 -71°	0.0
2	C4-C5-C6-C7 -100°; C5-C6-C7-C8 -178°; C6-C7-C8-C9 62°; C7-C8-C9-C10 55°; C8-C9-C10-C11 -110°	0.7
3	C4-C5-C6-C7 92°; C5-C6-C7-C8 -178°; C6-C7-C8-C9 -180°; C7-C8-C9-C10 64°; C8-C9-C10-C11 75°	1.0
4	C4-C5-C6-C7 -71°; C5-C6-C7-C8 -62°; C6-C7-C8-C9 180°; C7-C8-C9-C10 180°; C8-C9-C10-C11 -89°	1.2
5	C4-C5-C6-C7 -109°; C5-C6-C7-C8 61°; C6-C7-C8-C9 178°; C7-C8-C9-C10 -66°; C8-C9-C10-C11 -72°	1.3